Computed conformers (isolated molecules, atoms numbered as in the SMILES, hydrogens last, ±0.004 eV)

C#CBCc1ccncc1

conformer  shape                               relative energy (eV)
1          C2-B3-C4-C5 0°; B3-C4-C5-C6 89°     0.000
2          C2-B3-C4-C5 -93°; B3-C4-C5-C6 -91°  0.009
3          C2-B3-C4-C5 180°; B3-C4-C5-C6 88°   0.027

Cc1cc(N)cc(N(C)c2cnsn2)c1

conformer  shape                                                      relative energy (eV)
1          C3-C4-N5-H20 27°; C6-C7-N8-C9 114°; C7-N8-C10-C11 -32°     0.000
2          C3-C4-N5-H20 -26°; C6-C7-N8-C9 71°; C7-N8-C10-C11 33°      0.000
3          C3-C4-N5-H20 -156°; C6-C7-N8-C9 109°; C7-N8-C10-C11 -33°   0.001
4          C3-C4-N5-H20 156°; C6-C7-N8-C9 38°; C7-N8-C10-C11 3°       0.013
5          C3-C4-N5-H20 -156°; C6-C7-N8-C9 148°; C7-N8-C10-C11 -168°  0.089

CN(C)c1nc(C(=O)O)cs1

conformer  shape                                                                                  relative energy (eV)
1          C1-N2-C4-N5 -164°; N5-C6-C7-O8 -180°; C6-C7-O9-H18 0°; hydrogen bond O9-H···N5 2.05 Å  0.000
2          C1-N2-C4-N5 16°; N5-C6-C7-O8 -180°; C6-C7-O9-H18 180°                                  0.083
3          C1-N2-C4-N5 -162°; N5-C6-C7-O8 0°; C6-C7-O9-H18 -180°                                  0.097

O=C(/C=C(\O)[N+](=O)[O-])Cc1ccc(F)cc1

conformer  shape                                                                                                                     relative energy (eV)
1          O1-C2-C3-C4 0°; C3-C4-O5-H18 0°; C3-C4-N6-O7 178°; O1-C2-C9-C10 110°; C2-C9-C10-C11 110°; hydrogen bond O5-H···O1 1.65 Å  0.000
2          O1-C2-C3-C4 0°; C3-C4-O5-H18 0°; C3-C4-N6-O7 5°; O1-C2-C9-C10 -120°; C2-C9-C10-C11 66°; hydrogen bond O5-H···O1 1.65 Å    0.002
3          O1-C2-C3-C4 0°; C3-C4-O5-H18 0°; C3-C4-N6-O7 -180°; O1-C2-C9-C10 -7°; C2-C9-C10-C11 76°; hydrogen bond O5-H···O1 1.65 Å   0.042

C#CCC[C@@H](O)[C@@H](O)c1ccc(Cl)cc1

conformer  shape                                                                                                                         relative energy (eV)
1          C2-C3-C4-C5 62°; C3-C4-C5-O6 63°; C4-C5-O6-H22 -159°; C4-C5-C7-O8 -63°; C5-C7-O8-H24 -43°; hydrogen bond O8-H···O6 2.23 Å     0.000
2          C2-C3-C4-C5 -82°; C3-C4-C5-O6 -65°; C4-C5-O6-H22 -177°; C4-C5-C7-O8 57°; C5-C7-O8-H24 -84°                                    0.004
3          C2-C3-C4-C5 -180°; C3-C4-C5-O6 63°; C4-C5-O6-H22 176°; C4-C5-C7-O8 -176°; C5-C7-O8-H24 170°                                   0.014
4          C2-C3-C4-C5 -179°; C3-C4-C5-O6 62°; C4-C5-O6-H22 -165°; C4-C5-C7-O8 -62°; C5-C7-O8-H24 -41°; hydrogen bond O8-H···O6 2.24 Å   0.045
5          C2-C3-C4-C5 -175°; C3-C4-C5-O6 174°; C4-C5-O6-H22 176°; C4-C5-C7-O8 -174°; C5-C7-O8-H24 171°; hydrogen bond O6-H···O8 2.18 Å  0.069

NC[C@@H]1CCCC[C@H]1C(N)=O

conformer  shape                                                                                                                                                    relative energy (eV)
1          H12-N1-C2-C3 -177°; N1-C2-C3-C4 73°; C7-C8-C9-N10 -142°; C8-C9-N10-H26 -170°; C2 on C3 equatorial; C9 on C8 equatorial; hydrogen bond N10-H···N1 2.28 Å  0.000
2          H12-N1-C2-C3 -161°; N1-C2-C3-C4 69°; C7-C8-C9-N10 39°; C8-C9-N10-H26 -11°; C2 on C3 equatorial; C9 on C8 equatorial                                      0.080
3          H12-N1-C2-C3 59°; N1-C2-C3-C4 -64°; C7-C8-C9-N10 -109°; C8-C9-N10-H26 -9°; C2 on C3 equatorial; C9 on C8 equatorial                                      0.110
4          H12-N1-C2-C3 76°; N1-C2-C3-C4 -59°; C7-C8-C9-N10 -113°; C8-C9-N10-H26 -7°; C2 on C3 equatorial; C9 on C8 equatorial                                      0.132